Electron affinities of radicals (computed, gas phase, 298.15 K, machine-learned potential, ±0.5 kcal/mol)

| radical | anion | electron affinity (kcal/mol) |
| --- | --- | --- |
| CC(C)COCCC[O] | CC(C)COCCC[O-] | 43.9 |